Computed bond strengths (isolated molecules, 298.15 K, some bonds left out, from a machine-learned potential, ±0.02 eV)

**C=CC(OC=CC(=O)OC)[N+](=O)[O-]**

bond: radicals formed, bond dissociation enthalpy (eV)
C-H: C=CC(OC=[C]C(=O)OC)[N+](=O)[O-] + hydrogen atom ([H]), 4.940
C-H: [CH]=CC(OC=CC(=O)OC)[N+](=O)[O-] + hydrogen atom ([H]), 4.886
C-H: C=[C]C(OC=CC(=O)OC)[N+](=O)[O-] + hydrogen atom ([H]), 4.882
C-H: C=CC(O[C]=CC(=O)OC)[N+](=O)[O-] + hydrogen atom ([H]), 4.878
C-C: [CH]=COC(C=C)[N+](=O)[O-] + CO[C]=O, 4.716
C-O: C=CC([O])[N+](=O)[O-] + [CH]=CC(=O)OC, 4.490
C-O: C=CC(OC=C[C]=O)[N+](=O)[O-] + methoxy radical (C[O]), 4.326
C-C: vinyl radical ([CH]=C) + COC(=O)C=CO[CH][N+](=O)[O-], 4.299
C-O: C=CC(OC=CC([O])=O)[N+](=O)[O-] + methyl radical ([CH3]), 3.847
C-H: C=C[C](OC=CC(=O)OC)[N+](=O)[O-] + hydrogen atom ([H]), 3.708
C-O: C=C[CH][N+](=O)[O-] + COC(=O)C=C[O], 2.185
C-N: C=C[CH]OC=CC(=O)OC + O=[N+][O-], 1.858

**C=CC(OC=CC(C)(C)C)c1ccc(C#N)cc1**

C-C: C=CC(OC=CC(C)(C)C)c1cc[c]cc1 + [C]#N, 5.817
C-H: C=CC(OC=CC(C)(C)C)c1c[c]c(C#N)cc1 + hydrogen atom ([H]), 4.960
C-H: C=CC(OC=CC(C)(C)C)c1[c]cc(C#N)cc1 + hydrogen atom ([H]), 4.911
C-H: [CH]=CC(OC=CC(C)(C)C)c1ccc(C#N)cc1 + hydrogen atom ([H]), 4.829
C-H: C=[C]C(OC=CC(C)(C)C)c1ccc(C#N)cc1 + hydrogen atom ([H]), 4.754
C-H: C=CC(O[C]=CC(C)(C)C)c1ccc(C#N)cc1 + hydrogen atom ([H]), 4.703
C-H: C=CC(OC=[C]C(C)(C)C)c1ccc(C#N)cc1 + hydrogen atom ([H]), 4.689
C-H: [CH2]C(C)(C)C=COC(C=C)c1ccc(C#N)cc1 + hydrogen atom ([H]), 4.444
C-O: C=CC([O])c1ccc(C#N)cc1 + [CH]=CC(C)(C)C, 4.372
C-C: [CH]=COC(C=C)c1ccc(C#N)cc1 + tert-butyl radical (C[C](C)C), 4.263
C-C: C=C[CH]OC=CC(C)(C)C + N#Cc1cc[c]cc1, 3.748
C-C: vinyl radical ([CH]=C) + CC(C)(C)C=CO[CH]c1ccc(C#N)cc1, 3.664
C-H: C=C[C](OC=CC(C)(C)C)c1ccc(C#N)cc1 + hydrogen atom ([H]), 3.308
C-C: C=CC(OC=C[C](C)C)c1ccc(C#N)cc1 + methyl radical ([CH3]), 3.188
C-O: C=C[CH]c1ccc(C#N)cc1 + CC(C)(C)C=C[O], 1.775

**C=CC(OC=CC(C)=O)N(C)C**

C-H: C=CC(OC=[C]C(C)=O)N(C)C + hydrogen atom ([H]), 4.898
C-H: [CH]=CC(OC=CC(C)=O)N(C)C + hydrogen atom ([H]), 4.854
C-H: C=[C]C(OC=CC(C)=O)N(C)C + hydrogen atom ([H]), 4.750
C-H: C=CC(O[C]=CC(C)=O)N(C)C + hydrogen atom ([H]), 4.648
C-O: C=CC([O])N(C)C + [CH]=CC(C)=O, 4.444
C-C: [CH]=COC(C=C)N(C)C + acetyl radical (C[C]=O), 4.392
C-H: [CH2]C(=O)C=COC(C=C)N(C)C + hydrogen atom ([H]), 4.172
C-C: vinyl radical ([CH]=C) + CC(=O)C=CO[CH]N(C)C, 4.148
C-H: [CH2]N(C)C(C=C)OC=CC(C)=O + hydrogen atom ([H]), 4.090
C-C: C=CC(OC=C[C]=O)N(C)C + methyl radical ([CH3]), 3.586
C-N: C=CC([N]C)OC=CC(C)=O + methyl radical ([CH3]), 3.570
C-H: C=C[C](OC=CC(C)=O)N(C)C + hydrogen atom ([H]), 3.569
C-N: C=C[CH]OC=CC(C)=O + C[N]C, 2.968
C-O: C=C[CH]N(C)C + CC(=O)C=C[O], 2.186

**C=CC(OC=CC(C)=O)OC(F)(F)F**

C-F: C=CC(OC=CC(C)=O)O[C](F)F + fluorine atom ([F]), 5.543
C-H: C=CC(OC=[C]C(C)=O)OC(F)(F)F + hydrogen atom ([H]), 4.902
C-H: [CH]=CC(OC=CC(C)=O)OC(F)(F)F + hydrogen atom ([H]), 4.880
C-H: C=[C]C(OC=CC(C)=O)OC(F)(F)F + hydrogen atom ([H]), 4.845
C-H: C=CC(O[C]=CC(C)=O)OC(F)(F)F + hydrogen atom ([H]), 4.779
C-C: vinyl radical ([CH]=C) + CC(=O)C=CO[CH]OC(F)(F)F, 4.441
C-O: C=CC([O])OC=CC(C)=O + F[C](F)F, 4.409
C-O: C=CC([O])OC(F)(F)F + [CH]=CC(C)=O, 4.340
C-C: [CH]=COC(C=C)OC(F)(F)F + acetyl radical (C[C]=O), 4.309
C-H: [CH2]C(=O)C=COC(C=C)OC(F)(F)F + hydrogen atom ([H]), 4.202
C-H: C=C[C](OC=CC(C)=O)OC(F)(F)F + hydrogen atom ([H]), 3.814
C-O: C=C[CH]OC=CC(C)=O + [O]C(F)(F)F, 3.663
C-C: C=CC(OC=C[C]=O)OC(F)(F)F + methyl radical ([CH3]), 3.624
C-O: C=C[CH]OC(F)(F)F + CC(=O)C=C[O], 2.299

**C=CC(OC=CC(C)=O)SC**

C-H: [CH]=CC(OC=CC(C)=O)SC + hydrogen atom ([H]), 4.858
C-H: C=CC(OC=[C]C(C)=O)SC + hydrogen atom ([H]), 4.829
C-H: C=[C]C(OC=CC(C)=O)SC + hydrogen atom ([H]), 4.773
C-H: C=CC(O[C]=CC(C)=O)SC + hydrogen atom ([H]), 4.741
C-C: [CH]=COC(C=C)SC + acetyl radical (C[C]=O), 4.335
C-O: C=CC([O])SC + [CH]=CC(C)=O, 4.243
C-H: [CH2]C(=O)C=COC(C=C)SC + hydrogen atom ([H]), 4.237
C-C: vinyl radical ([CH]=C) + CS[CH]OC=CC(C)=O, 4.154
C-H: [CH2]SC(C=C)OC=CC(C)=O + hydrogen atom ([H]), 4.146
C-C: C=CC(OC=C[C]=O)SC + methyl radical ([CH3]), 3.688
C-H: C=C[C](OC=CC(C)=O)SC + hydrogen atom ([H]), 3.601
C-S: C=CC([S])OC=CC(C)=O + methyl radical ([CH3]), 3.234
C-S: C=C[CH]OC=CC(C)=O + C[S], 2.509
C-O: C=C[CH]SC + CC(=O)C=C[O], 2.104

**C=CC(OC=CC(C)=O)c1ccc([N+](=O)[O-])cc1**

C-H: C=CC(OC=CC(C)=O)c1c[c]c([N+](=O)[O-])cc1 + hydrogen atom ([H]), 5.017
C-H: C=CC(OC=CC(C)=O)c1[c]cc([N+](=O)[O-])cc1 + hydrogen atom ([H]), 4.924
C-H: [CH]=CC(OC=CC(C)=O)c1ccc([N+](=O)[O-])cc1 + hydrogen atom ([H]), 4.850
C-H: C=CC(OC=[C]C(C)=O)c1ccc([N+](=O)[O-])cc1 + hydrogen atom ([H]), 4.831
C-H: C=[C]C(OC=CC(C)=O)c1ccc([N+](=O)[O-])cc1 + hydrogen atom ([H]), 4.766
C-H: C=CC(O[C]=CC(C)=O)c1ccc([N+](=O)[O-])cc1 + hydrogen atom ([H]), 4.762
C-O: C=CC([O])c1ccc([N+](=O)[O-])cc1 + [CH]=CC(C)=O, 4.476
C-C: [CH]=COC(C=C)c1ccc([N+](=O)[O-])cc1 + acetyl radical (C[C]=O), 4.268
C-H: [CH2]C(=O)C=COC(C=C)c1ccc([N+](=O)[O-])cc1 + hydrogen atom ([H]), 4.169
C-C: C=C[CH]OC=CC(C)=O + O=[N+]([O-])c1cc[c]cc1, 3.784
C-C: vinyl radical ([CH]=C) + CC(=O)C=CO[CH]c1ccc([N+](=O)[O-])cc1, 3.776
C-C: C=CC(OC=C[C]=O)c1ccc([N+](=O)[O-])cc1 + methyl radical ([CH3]), 3.631
C-H: C=C[C](OC=CC(C)=O)c1ccc([N+](=O)[O-])cc1 + hydrogen atom ([H]), 3.360
C-O: C=C[CH]c1ccc([N+](=O)[O-])cc1 + CC(=O)C=C[O], 1.897

**C=CC(OC=CC(C)C)C(=C)C**

C-H: [CH]=CC(OC=CC(C)C)C(=C)C + hydrogen atom ([H]), 4.869
C-H: [CH]=C(C)C(C=C)OC=CC(C)C + hydrogen atom ([H]), 4.859
C-H: C=[C]C(OC=CC(C)C)C(=C)C + hydrogen atom ([H]), 4.761
C-H: C=CC(OC=[C]C(C)C)C(=C)C + hydrogen atom ([H]), 4.743
C-H: C=CC(O[C]=CC(C)C)C(=C)C + hydrogen atom ([H]), 4.729
C-H: [CH2]C(C)C=COC(C=C)C(=C)C + hydrogen atom ([H]), 4.420
C-C: C=[C]C(C=C)OC=CC(C)C + methyl radical ([CH3]), 4.412
C-O: C=CC([O])C(=C)C + [CH]=CC(C)C, 4.396
C-C: [CH]=COC(C=C)C(=C)C + isopropyl radical (C[CH]C), 4.331
C-H: [CH2]C(=C)C(C=C)OC=CC(C)C + hydrogen atom ([H]), 3.902
C-H: C=CC(OC=C[C](C)C)C(=C)C + hydrogen atom ([H]), 3.612
C-C: C=C[CH]OC=CC(C)C + C=[C]C, 3.530
C-H: C=C[C](OC=CC(C)C)C(=C)C + hydrogen atom ([H]), 3.389
C-C: C=CC(OC=C[CH]C)C(=C)C + methyl radical ([CH3]), 3.201
C-O: C=C[CH]C(=C)C + CC(C)C=C[O], 1.717

**C=CC(OC=CC)P(C)C**

C-H: [CH]=CC(OC=CC)P(C)C + hydrogen atom ([H]), 4.865
C-H: C=CC(OC=[C]C)P(C)C + hydrogen atom ([H]), 4.764
C-H: C=CC(O[C]=CC)P(C)C + hydrogen atom ([H]), 4.732
C-H: C=[C]C(OC=CC)P(C)C + hydrogen atom ([H]), 4.724
C-C: [CH]=COC(C=C)P(C)C + methyl radical ([CH3]), 4.439
C-H: [CH2]P(C)C(C=C)OC=CC + hydrogen atom ([H]), 4.270
C-C: vinyl radical ([CH]=C) + CC=CO[CH]P(C)C, 4.091
C-O: C=CC([O])P(C)C + [CH]=CC, 3.902
C-H: [CH2]C=COC(C=C)P(C)C + hydrogen atom ([H]), 3.699
C-H: C=C[C](OC=CC)P(C)C + hydrogen atom ([H]), 3.560
C-P: C=CC(OC=CC)[P]C + methyl radical ([CH3]), 3.299
C-P: C=C[CH]OC=CC + C[P]C, 2.403
C-O: C=C[CH]P(C)C + CC=C[O], 1.944